One bond to hydrogen stretched or pressed: calculated positions (Å) and forces (eV/Å, ±0.009); atoms in the order of the SMILES, hydrogens last

molecule             bond    relaxed length (Å)  length (Å)  force on H, away from its neighbour (eV/Å)  energy above the relaxed shape (eV)
CN(/C=C/N)Cc1ccncc1  C4–H17  1.08                0.95        6.75                                        0.39

CN(/C=C/N)Cc1ccncc1

25
positions, forces
C -0.33 -1.54 0.64 -0.04 0.01 -0.02
N -0.80 -0.33 0.01 0.01 0.02 0.00
C -2.18 -0.09 0.13 -0.07 0.12 -0.06
C -3.08 -0.91 0.68 -1.64 5.62 -2.79
N -4.46 -0.61 0.79 -0.05 0.11 -0.05
C 0.01 0.83 0.38 -0.04 0.02 -0.04
C 1.39 0.79 -0.22 0.03 0.01 0.01
C 2.50 1.24 0.48 -0.03 -0.02 -0.01
C 3.75 1.22 -0.14 0.03 0.00 0.00
N 3.95 0.78 -1.38 -0.03 -0.01 0.00
C 2.88 0.34 -2.05 0.02 0.01 0.03
C 1.59 0.33 -1.52 0.00 -0.01 -0.01
H -0.53 -1.56 1.72 0.01 0.00 0.03
H 0.75 -1.63 0.49 0.00 -0.01 0.00
H -0.81 -2.40 0.18 -0.01 -0.01 0.00
H -2.50 0.84 -0.32 0.03 0.00 0.00
H -2.83 -1.73 1.09 1.81 -5.83 2.89
H -5.04 -1.39 0.54 0.00 -0.01 0.00
H -4.72 0.19 0.24 -0.02 -0.01 0.01
H -0.50 1.72 0.01 0.01 -0.02 0.02
H 0.09 0.94 1.47 0.01 0.01 0.02
H 2.40 1.60 1.50 0.00 0.00 0.00
H 4.62 1.56 0.40 -0.01 0.00 -0.01
H 3.06 -0.01 -3.05 0.00 -0.01 -0.01
H 0.76 -0.05 -2.10 0.00 0.00 0.00